Reaction enthalpies from bond strengths, calculated (gas phase, 298.15 K, bond dissociation enthalpies in kJ/mol, ±1.8 kJ/mol)

CSC(C)Cl + [H][H] (hydrogen) -> CCCl (chloroethane) + CS (methanethiol): ΔH -37.6 kJ/mol
  broken: C-S in CSC(C)Cl 294.7, H-H in [H][H] (hydrogen) 435.4
  formed: C-H in CCCl (chloroethane) 407.4, S-H in CS (methanethiol) 360.3

CSCC(C)Cl + ClCl (chlorine) -> CC(Cl)CSCCl + Cl (hydrogen chloride): ΔH -113.2 kJ/mol
  broken: C-H in CSCC(C)Cl 391.5, Cl-Cl in ClCl (chlorine) 242.0
  formed: C-Cl in CC(Cl)CSCCl 315.6, H-Cl in Cl (hydrogen chloride) 431.1

ClCCCCl + O (water) -> OCCCCl + Cl (hydrogen chloride): ΔH 25.1 kJ/mol
  broken: C-Cl in ClCCCCl 357.6, O-H in O (water) 496.4
  formed: C-O in OCCCCl 397.8, Cl-H in Cl (hydrogen chloride) 431.1